Computed geometry and vibrations (isolated molecules, Å, at the energy minimum)

C#C[C@H](C=C)C[C@H](C=C)B(O)O, C9H13BO2

25
C#C[C@H](C=C)C[C@H](C=C)B(O)O C9H13BO2
C 0.762 1.020 0.688
C -1.608 -0.045 -0.930
C 2.586 1.314 -1.243
H -0.081 1.682 0.474
H 3.317 1.433 -2.004
C 0.800 2.308 2.832
H -0.291 -4.188 -0.005
H -1.135 0.451 -2.923
C 1.343 1.403 2.021
H -2.762 1.072 -2.300
C -1.853 0.518 -2.115
H -0.095 2.848 2.551
H 1.080 -1.099 0.953
H -0.468 -0.514 1.535
H 1.237 2.535 3.793
O -0.017 -3.278 0.131
H 2.245 0.878 2.315
C 1.756 1.195 -0.376
B -0.744 -2.416 -0.631
H 0.335 -0.723 -1.402
C 0.251 -0.432 0.716
O -1.725 -2.924 -1.431
C -0.400 -0.868 -0.598
H -2.187 -2.231 -1.909
H -2.347 0.062 -0.139

Frequencies (harmonic, cm-1): 33, 47, 66, 68, 80, 102, 162, 200, 220, 262, 280, 289, 380, 404, 460, 472, 517, 558, 571, 622, 644, 649, 650, 667, 691, 806, 857, 902, 936, 937, 963, 1010, 1016, 1027, 1032, 1051, 1072, 1107, 1118, 1169, 1198, 1241, 1274, 1313, 1318, 1324, 1358, 1365, 1382, 1430, 1460, 1460, 1489, 1682, 1692, 2167, 2996, 3038, 3040, 3098, 3121, 3141, 3143, 3158, 3233, 3238, 3462, 3828, 3852
Zero-point energy: 535.9 kJ/mol
Entropy at 298.15 K (vibrations below 60 cm^-1 counted as 60): 492.3 J/(mol K)
Rotational constants (GHz): 1.239, 0.521, 0.481

C#C[C@H](C=C)C[C@@H](C=C)C(=C)C, C12H16

28
C#C[C@H](C=C)C[C@@H](C=C)C(=C)C C12H16
C -0.714 0.486 -0.630
H 1.579 -0.667 0.368
C 0.479 0.771 -1.518
H -1.430 2.557 -0.304
C 0.717 -0.886 1.008
H 1.639 0.139 -3.163
C 0.151 -2.157 0.556
H 1.453 -1.899 4.280
C -2.960 1.443 -1.186
C 1.301 1.992 -1.221
C -0.297 0.256 0.829
H 2.114 2.091 -1.936
H 0.696 2.898 -1.265
C 1.086 -1.965 3.266
C -0.339 -3.193 0.183
H 0.198 -0.936 -2.722
H 1.735 1.945 -0.220
C -1.731 1.591 -0.696
C 0.788 -0.053 -2.522
H 0.630 -2.893 2.950
H -3.293 0.493 -1.583
H -1.186 0.034 1.422
H -0.761 -4.109 -0.149
H -3.662 2.265 -1.206
C 1.197 -0.932 2.435
H -1.186 -0.429 -0.994
H 1.659 -0.013 2.780
H 0.139 1.171 1.238

Frequencies (harmonic, cm-1): 40, 42, 57, 78, 86, 119, 163, 181, 199, 238, 281, 296, 323, 390, 393, 438, 510, 531, 567, 615, 644, 651, 652, 683, 734, 788, 838, 918, 938, 943, 946, 953, 993, 1007, 1016, 1021, 1030, 1063, 1067, 1104, 1122, 1171, 1197, 1266, 1302, 1314, 1322, 1325, 1342, 1365, 1382, 1415, 1448, 1454, 1464, 1482, 1498, 1504, 1689, 1692, 1700, 2172, 3017, 3029, 3037, 3057, 3088, 3092, 3126, 3138, 3140, 3145, 3147, 3158, 3230, 3235, 3246, 3462
Zero-point energy: 631.1 kJ/mol
Entropy at 298.15 K (vibrations below 60 cm^-1 counted as 60): 494.9 J/(mol K)
Rotational constants (GHz): 1.236, 0.561, 0.543

C#C[C@H](C=C)C[C@H](C=C)C(C)C, C12H18

30
C#C[C@H](C=C)C[C@H](C=C)C(C)C C12H18
H -0.694 0.807 0.818
H -0.837 -0.473 -1.384
H 1.611 1.250 -0.876
C -0.976 3.060 -1.262
C -0.175 -0.142 0.647
H 0.005 2.184 -3.897
H -1.279 -3.405 1.277
H 0.345 -2.802 1.566
H -0.294 -2.872 -0.079
H -1.944 -0.035 2.731
C -0.199 2.143 -1.357
H 1.879 -0.060 -2.983
C 1.156 0.743 -2.882
H -1.652 3.874 -1.175
C 1.118 -0.098 1.405
C -1.523 -1.031 2.589
C 0.720 1.009 -1.465
H 0.915 1.820 2.251
H 1.088 1.108 -4.947
H -2.020 -1.180 0.520
H 2.474 0.916 2.664
C -1.120 -1.258 1.138
H 0.774 -1.093 -1.048
H -2.269 -1.762 2.901
C 0.724 1.379 -3.967
H 1.764 -0.967 1.316
C 0.095 -0.259 -0.856
H -0.661 -1.124 3.250
C -0.550 -2.661 0.959
C 1.525 0.932 2.146

Frequencies (harmonic, cm-1): 30, 52, 64, 69, 93, 136, 159, 206, 229, 246, 254, 267, 282, 323, 366, 392, 406, 476, 526, 556, 615, 644, 651, 671, 699, 796, 847, 891, 929, 941, 945, 953, 973, 995, 1010, 1019, 1028, 1043, 1063, 1105, 1120, 1167, 1178, 1212, 1245, 1268, 1313, 1321, 1326, 1328, 1365, 1368, 1383, 1391, 1408, 1423, 1448, 1466, 1488, 1494, 1500, 1514, 1517, 1689, 1692, 2170, 3014, 3019, 3027, 3030, 3033, 3035, 3080, 3104, 3107, 3110, 3115, 3132, 3142, 3146, 3158, 3231, 3246, 3461
Zero-point energy: 693.4 kJ/mol
Entropy at 298.15 K (vibrations below 60 cm^-1 counted as 60): 500.7 J/(mol K)
Rotational constants (GHz): 1.370, 0.514, 0.477

C#C[C@H](C=C)C[C@@H](C=C)C(C)C, C12H18

30
C#C[C@H](C=C)C[C@@H](C=C)C(C)C C12H18
H 3.015 1.136 -2.994
C 2.932 0.453 -1.005
C 0.761 1.317 -1.818
C -0.989 0.557 1.110
H 1.425 1.378 0.146
H 0.824 0.314 2.308
C -0.682 -0.531 0.061
H -0.705 -2.324 1.357
C -2.105 -2.583 -0.167
C 3.547 0.706 -2.157
C 1.475 0.692 -0.705
H -0.487 1.157 3.123
C -1.170 -1.887 0.479
H -2.588 -2.185 -1.050
C 0.157 1.813 -2.736
H -2.884 -0.228 1.813
C -2.490 0.674 1.345
C 0.807 -0.633 -0.292
H -2.712 1.519 1.996
H -0.371 2.257 -3.544
H -3.023 0.821 0.405
C -0.258 0.345 2.433
H -2.410 -3.564 0.168
H -0.653 1.506 0.685
H -0.569 -0.586 2.909
H 0.922 -1.344 -1.112
H -1.220 -0.251 -0.850
H 3.492 0.021 -0.181
H 1.363 -1.039 0.557
H 4.597 0.489 -2.281

Frequencies (harmonic, cm-1): 41, 60, 62, 83, 99, 129, 169, 204, 228, 244, 249, 278, 289, 323, 369, 382, 397, 488, 534, 570, 616, 645, 652, 654, 701, 770, 831, 917, 929, 938, 946, 953, 974, 992, 1001, 1018, 1024, 1051, 1066, 1102, 1131, 1150, 1194, 1217, 1228, 1276, 1308, 1322, 1325, 1350, 1359, 1369, 1379, 1394, 1408, 1424, 1448, 1466, 1486, 1496, 1501, 1514, 1517, 1689, 1692, 2172, 3022, 3029, 3030, 3032, 3035, 3040, 3084, 3105, 3106, 3108, 3111, 3134, 3143, 3146, 3158, 3231, 3246, 3463
Zero-point energy: 693.9 kJ/mol
Entropy at 298.15 K (vibrations below 60 cm^-1 counted as 60): 498.6 J/(mol K)
Rotational constants (GHz): 1.307, 0.521, 0.513

C#C[C@H](C=C)C[C@H](C=C)C(F)F, C10H12F2

24
C#C[C@H](C=C)C[C@H](C=C)C(F)F C10H12F2
F 1.434 2.513 1.495
C -0.154 -0.750 2.009
C 0.354 -1.977 2.112
C 0.740 -0.718 -1.548
H 1.383 1.243 3.023
H -2.012 0.608 -4.056
H -0.994 -1.159 -0.501
C 1.818 -1.047 -1.979
H 2.761 -1.343 -2.366
F -0.382 2.064 2.625
H 1.462 0.019 0.864
H -1.349 1.116 0.408
C 0.780 1.523 2.160
H -0.294 -0.024 -3.771
H -0.153 -2.749 2.672
H 1.286 -2.239 1.629
C -0.364 0.812 0.050
C -1.513 0.168 -2.066
H -1.097 -0.513 2.492
C -1.258 0.255 -3.368
C 0.492 0.361 1.235
H -2.488 0.455 -1.688
H 0.095 1.677 -0.427
C -0.549 -0.294 -1.003

Frequencies (harmonic, cm-1): 32, 64, 69, 80, 92, 139, 153, 200, 215, 255, 295, 325, 392, 418, 454, 525, 551, 609, 645, 646, 656, 682, 740, 822, 885, 937, 949, 953, 996, 998, 1018, 1028, 1056, 1089, 1116, 1148, 1158, 1175, 1241, 1270, 1313, 1324, 1324, 1341, 1375, 1387, 1407, 1418, 1449, 1467, 1495, 1693, 1694, 2171, 3023, 3052, 3061, 3101, 3111, 3143, 3148, 3154, 3160, 3239, 3248, 3462
Zero-point energy: 507.4 kJ/mol
Entropy at 298.15 K (vibrations below 60 cm^-1 counted as 60): 480.0 J/(mol K)
Rotational constants (GHz): 1.211, 0.559, 0.500

C#C[C@H](C=C)C[C@@H](C=C)C(F)F, C10H12F2

24
C#C[C@H](C=C)C[C@@H](C=C)C(F)F C10H12F2
C 0.330 -1.691 0.921
C 1.793 -0.030 2.001
H 1.292 1.432 -0.175
H -1.601 -1.646 1.761
H 1.103 -2.308 0.475
H -1.156 2.306 -0.565
C -0.267 0.409 -1.253
H 1.613 -0.471 2.981
H -3.357 1.426 0.011
C -0.813 -2.245 1.321
C 0.953 0.405 -0.316
H -0.632 -0.616 -1.361
C 0.473 1.333 -3.648
F 2.933 -0.582 1.501
H 1.766 -0.141 -0.796
F 2.043 1.295 2.178
C 0.639 -0.228 1.041
H -2.830 -0.265 -0.524
H -0.218 0.278 1.492
C -2.586 0.781 -0.385
C 0.132 0.900 -2.576
H -0.992 -3.305 1.214
H 0.767 1.708 -4.596
C -1.384 1.254 -0.702

Frequencies (harmonic, cm-1): 31, 74, 75, 82, 88, 100, 176, 200, 226, 232, 309, 330, 386, 426, 454, 493, 518, 559, 647, 652, 674, 684, 742, 838, 888, 933, 942, 952, 989, 1018, 1023, 1030, 1062, 1092, 1099, 1142, 1175, 1192, 1251, 1279, 1306, 1317, 1324, 1327, 1353, 1387, 1406, 1417, 1460, 1466, 1498, 1692, 1693, 2171, 3047, 3055, 3062, 3101, 3111, 3142, 3143, 3155, 3155, 3238, 3238, 3464
Zero-point energy: 507.2 kJ/mol
Entropy at 298.15 K (vibrations below 60 cm^-1 counted as 60): 480.4 J/(mol K)
Rotational constants (GHz): 1.115, 0.594, 0.496